## Computed reaction enthalpies from bond strengths (gas phase, 298.15 K, bond dissociation enthalpies in kJ/mol, from a machine-learned potential, ±2 kJ/mol)

C#CCCP(C)(C)=O + BrBr → CP(C)(=O)CBr + C#CCBr
Broken: C-C in C#CCCP(C)(C)=O 327.4, Br-Br in BrBr 192.5
Formed: C-Br in CP(C)(=O)CBr 292.1, C-Br in C#CCBr 236.6
ΔH = 519.9 - 528.7 = -8.8 kJ/mol